Geometry (computed, gas phase, Å, at the energy minimum)

15
C6H7BrO
H -1.553 0.011 -1.495
H 2.406 0.962 -0.760
H 1.225 2.160 -1.529
C 0.601 -0.842 0.088
C 0.363 0.455 -0.642
H -1.623 0.925 0.002
H 1.673 -1.007 0.210
C 1.386 1.233 -0.996
C -1.064 0.805 -0.928
Br 0.405 0.381 2.753
H 0.205 -1.673 -0.504
C -0.999 -1.744 1.781
C -0.067 -0.886 1.432
H -1.135 1.731 -1.495
O -1.821 -2.510 2.083

Structure: C=C(C)CC(Br)=C=O

13
C6H5NO
C 0.112 0.685 0.375
H -1.714 -0.009 -0.492
O 0.902 2.933 1.072
H -1.224 1.579 -1.059
C -0.248 -0.017 -1.973
C -0.852 0.594 -0.783
C 0.236 -1.752 0.762
C 0.578 -0.501 1.085
C 0.537 1.882 0.743
H 0.614 -2.583 1.336
H -0.404 -1.982 -0.078
N 0.223 -0.499 -2.912
H 1.241 -0.328 1.923

Structure: C=CC(=C=O)CC#N

16
C5H7BO3
C -0.394 0.937 -1.246
H -2.193 -0.009 -1.806
H 0.553 1.339 -1.588
H -1.015 0.370 -3.180
H -0.191 -1.421 -0.883
C -0.651 1.006 0.231
H -1.639 0.591 0.441
O 1.648 1.429 2.822
O 1.565 -1.860 1.722
H 1.740 -2.769 1.471
H -0.673 2.052 0.542
C 1.064 0.882 1.985
C -1.242 0.400 -2.125
O 0.268 -1.961 -0.234
B 0.753 -1.240 0.818
C 0.407 0.254 1.028

Structure: C=CCC(=C=O)B(O)O

18
C7H10O
O -1.791 0.787 -3.038
C 0.011 -1.915 1.723
C -1.226 -0.355 0.207
H 0.937 1.315 1.195
H 1.287 1.032 -1.837
H 0.685 2.611 0.026
C -0.593 -1.668 0.562
C -1.194 0.558 -2.061
C -0.522 0.301 -0.962
H 0.063 -1.160 2.497
H -2.278 -0.508 -0.041
H 2.295 1.917 0.253
H -1.197 0.306 1.076
H 0.461 -2.874 1.932
H -0.624 -2.437 -0.203
H 1.511 -0.254 -0.669
C 1.231 1.687 0.214
C 0.944 0.657 -0.873

Structure: C=CCC(=C=O)CC

27
C10H16O
H 1.682 -0.865 0.891
H 3.108 1.114 -1.050
H -1.641 -4.117 -0.515
H -0.011 -0.821 -1.061
H 0.824 0.379 1.814
H -0.486 0.725 -1.728
H 1.862 1.111 -2.300
C -0.207 0.223 -0.799
H -0.410 -3.400 0.663
C 0.889 2.359 -0.058
H 1.817 2.826 0.274
C 1.095 0.864 -0.285
C -1.374 0.221 0.164
H 0.573 2.854 -0.978
H -0.796 -1.240 1.628
H -2.479 -0.750 1.725
H 0.131 2.541 0.705
C 2.165 0.659 -1.355
C -1.673 -0.990 1.029
O -2.910 2.168 0.265
C -1.332 -3.289 0.107
C -2.190 1.250 0.216
C 1.549 0.211 1.017
C -2.058 -2.177 0.197
H 2.503 0.632 1.339
H -2.975 -2.084 -0.375
H 2.343 -0.404 -1.530

Structure: C=CCC(=C=O)CC(C)(C)C

18
C7H7F3O
H 0.810 2.050 1.733
C -1.686 -1.320 -0.964
C -1.051 0.278 0.782
C 0.130 2.468 1.003
C -0.837 1.728 0.463
H -2.086 0.111 1.082
F 2.814 -1.523 -0.781
F 1.683 -1.272 1.037
C 1.580 -1.576 -0.264
C 0.654 -0.634 -0.995
H -0.419 -0.010 1.623
C -0.733 -0.597 -0.417
O -2.540 -1.947 -1.445
H 0.260 3.507 0.738
F 1.169 -2.844 -0.343
H -1.502 2.162 -0.275
H 1.098 0.361 -0.939
H 0.655 -0.942 -2.039

Structure: C=CCC(=C=O)CC(F)(F)F